Enthalpies of isomers (calculated, isolated molecules, 298.15 K):

C6H12O4 (±0.2 kcal/mol)

isomer	relative enthalpy (kcal/mol)
CO[C@@H](O)[C@H](O)C[C@H]1CO1	0.6
CO[C@@H](O)[C@@H](O)C[C@H]1CO1	0.3
CO[C@@H](O)[C@H](O)C[C@@H]1CO1	0.2
CO[C@@H](O)[C@@H](O)C[C@@H]1CO1	0.0

C12H17F2NO (±0.7 kcal/mol)

isomer	relative enthalpy (kcal/mol)
C#CN1C[C@@H]2[C@@H](CC[C@@H]2OCC)[C@@H]1C(F)F	57.9
CCOc1cc(C(C)(C)CC(F)F)ccn1	0.0

C15H28N2O2S3Si (±0.3 kcal/mol)

isomer	relative enthalpy (kcal/mol)
CS[C@@H]1COCC[C@@H](S[C@@H]([C@@H](C)Oc2ncc[nH]2)[Si](C)(C)C)S1	7.0
CS[C@@H]1COCC[C@@H](S[C@H]([C@H](C)Oc2ncc[nH]2)[Si](C)(C)C)S1	6.6
CS[C@@H]1COCC[C@H](S[C@@H]([C@@H](C)Oc2ncc[nH]2)[Si](C)(C)C)S1	6.4
CS[C@@H]1COCC[C@@H](S[C@H]([C@@H](C)Oc2ncc[nH]2)[Si](C)(C)C)S1	0.0

C6H8BNO2S (±0.5 kcal/mol)

isomer	relative enthalpy (kcal/mol)
OB(O)[C@@H]1N[C@@H]1c1cccs1	28.8
OB(O)/C=N/Cc1cccs1	20.8
OB(O)[N@@]1C[C@@H]1c1cccs1	16.4
OB(O)C/N=C/c1cccs1	14.5
CSc1ncccc1B(O)O	0.0